Ladder of single atoms of C and N, C9N8, computed:

Start (Å):
C (0.05, 0.07, 0.01); C (-0.06, 1.35, 0.10); C (0.05, 2.53, 0.05); C (-0.03, 3.79, -0.07); C (0.05, 4.99, -0.03); C (0.05, 6.12, -0.09); C (0.05, 7.48, -0.03); N (2.62, -0.01, -0.10); N (2.52, 1.16, 0.02); N (2.60, 2.41, -0.03); N (2.67, 3.64, -0.03); N (2.66, 4.89, 0.04); N (2.58, 6.31, 0.06); N (2.55, 7.53, 0.02); C (1.24, 1.39, 0.01); N (1.25, 3.86, 0.03); C (1.34, 6.37, 0.07)

Relaxed: C9N4 and 2 N2 (nitrogen)
Energy released: 887 kcal/mol, ±2%

Relaxed positions (Å):
C (-0.15, 0.94, -2.87); C (-0.33, 2.16, -2.16); C (0.55, 2.35, -1.05); C (0.94, 3.13, -0.07); C (0.99, 4.24, 0.77); C (0.55, 5.52, 1.20); C (-0.35, 6.29, 2.02); N (2.40, -0.66, 1.51); N (1.59, 0.07, 1.36); N (4.67, 1.33, -0.83); N (3.98, 2.15, -1.09); N (2.12, 7.95, -0.36); N (1.18, 7.94, 0.52); N (0.94, 9.18, 0.70); C (0.71, 1.12, -1.77); N (1.84, 3.31, 1.05); C (0.58, 6.83, 1.12)

Heated to 2200 K, 1.5 ps at each temperature: C9N2 and 3 N2

Ladder of single atoms of O and P, P8O8:

Start (Å):
P -0.02 1.56 -0.03
P -0.06 3.13 -0.08
P -0.00 4.59 0.00
P 0.03 5.99 0.09
P 0.06 7.56 0.03
P -0.05 9.11 -0.04
O 3.25 -0.03 0.12
O 3.13 1.47 0.03
O 3.13 3.06 0.08
O 3.21 4.52 0.04
O 3.13 6.10 -0.10
O 3.15 7.55 0.13
O 3.19 9.16 0.13
P 1.60 1.70 0.03
O 1.64 4.69 0.04
P 1.68 7.80 -0.06

Relaxed: P4O3, P4O and 2 O2
Energy released: 6872 kJ/mol, ±2%

Relaxed positions (Å):
P (0.90, 1.89, -0.23); P (-0.78, 2.35, -1.62); P (-1.15, 4.44, -0.88); P (1.26, 6.42, 1.83); P (-0.49, 7.78, 1.66); P (-0.17, 8.63, -0.14); O (4.01, 0.04, -0.82); O (4.92, 0.83, -0.79); O (4.36, 3.78, 0.07); O (3.80, 3.69, 1.14); O (2.46, 7.50, 2.36); O (2.93, 8.09, 1.08); O (1.16, 7.91, -0.81); P (1.40, 2.65, -2.01); O (0.16, 4.97, -0.41); P (2.28, 7.00, -0.05)

Snake of single atoms of B and N, B6N6:

Start (Å):
N -0.13 0.05 -0.04
B 0.62 1.11 0.07
N 1.77 1.73 0.00
B 2.75 0.86 -0.02
N 3.46 -0.23 -0.11
B 4.15 -1.28 -0.09
N 5.23 -1.78 -0.01
B 6.28 -0.82 -0.13
N 7.02 0.39 0.14
B 7.67 1.48 0.09
N 8.93 1.65 -0.02
B 9.71 0.59 0.00

Relaxed: B6N6
Energy released: 623 kJ/mol, ±2%

Relaxed positions (Å):
N (-2.43, 0.44, 0.00); B (-1.10, 0.38, 0.01); N (0.24, 0.31, 0.00); B (1.51, 0.26, 0.00); N (2.85, 0.21, 0.00); B (4.13, 0.21, -0.01); N (5.46, 0.21, -0.01); B (6.74, 0.25, -0.02); N (8.08, 0.30, -0.02); B (9.34, 0.35, -0.02); N (10.70, 0.40, -0.03); B (11.95, 0.45, -0.03)